## Computed geometry (isolated molecules, Å, at the energy minimum)

### C/[N+]([O-])=C/c1ccc(Cl)cc1, C8H8ClNO

19
C/[N+]([O-])=C/c1ccc(Cl)cc1 C8H8ClNO
H 3.47 -0.97 1.04
H -3.98 0.48 0.80
C 1.42 -0.34 0.93
C -0.89 0.38 0.75
C 0.43 -0.33 -1.28
C 2.62 -0.79 0.40
H 1.74 -0.96 -2.86
N -2.02 0.67 0.16
C -3.15 1.16 0.96
C 0.31 -0.10 0.10
H -2.89 1.22 2.01
H -0.41 -0.15 -1.92
C 1.64 -0.78 -1.80
H 1.34 -0.17 1.99
H -3.42 2.14 0.58
H -0.88 0.52 1.82
O -2.26 0.58 -1.09
Cl 4.22 -1.56 -1.63
C 2.72 -1.01 -0.97

Rotational constants (GHz): 3.616, 0.402, 0.363

### C=CC/C=N\OC(=O)CSC, C7H11NO2S

22
C=CC/C=N\OC(=O)CSC C7H11NO2S
H 0.49 -2.71 0.35
H -2.13 -1.07 -2.11
H 2.35 2.44 -0.73
C 0.51 -1.36 -1.32
S -1.72 -1.93 0.11
N 1.67 0.65 -1.14
H -0.44 0.93 1.12
C 1.93 1.55 -0.28
C -0.11 -2.46 -0.52
C -0.25 2.71 2.22
O 1.13 -0.49 -0.47
H 0.41 3.47 2.62
C -2.62 -1.78 -1.44
H -1.30 2.80 2.42
C 1.69 1.50 1.20
O 0.43 -1.23 -2.51
C 0.23 1.68 1.51
H 2.27 2.28 1.68
H -0.23 -3.34 -1.15
H -3.61 -1.42 -1.19
H -2.70 -2.75 -1.93
H 2.02 0.53 1.57

Rotational constants (GHz): 1.293, 0.594, 0.460